Calculated conformers (gas phase, atoms numbered as in the SMILES, hydrogens last, from a machine-learned potential, ±0.1 kcal/mol)

COc1ccc(P(=O)(OC)OC)cc1

conformer: shape | energy above the lowest (kcal/mol)
- 1: C1-O2-C3-C4 180°; C5-C6-P7-O8 -179°; C6-P7-O9-C10 -81°; C6-P7-O11-C12 178° | 0.00
- 2: C1-O2-C3-C4 -1°; C5-C6-P7-O8 172°; C6-P7-O9-C10 -178°; C6-P7-O11-C12 82° | 0.23
- 3: C1-O2-C3-C4 179°; C5-C6-P7-O8 0°; C6-P7-O9-C10 -82°; C6-P7-O11-C12 178° | 0.24
- 4: C1-O2-C3-C4 -180°; C5-C6-P7-O8 -179°; C6-P7-O9-C10 -75°; C6-P7-O11-C12 76° | 0.39

COc1ccc([Si](C)(C)C)cc1

- 1: C1-O2-C3-C4 0°; C5-C6-Si7-C8 -17° | 0.00
- 2: C1-O2-C3-C4 0°; C5-C6-Si7-C8 -60° | 0.02
- 3: C1-O2-C3-C4 0°; C5-C6-Si7-C8 145° | 0.06